**Bond dissociation enthalpies of COCC(O)C(O)CS(C)=O (calculated, isolated molecules, 298.15 K, from a machine-learned potential, ±0.02 eV)**

bond: radicals formed, bond dissociation enthalpy (eV)
- C-S: COCC(O)C(O)C[S]=O + methyl radical ([CH3]), 2.424
- C-S: [CH2]C(O)C(O)COC + C[S]=O, 2.498
- C-C: COC[CH]O + CS(=O)C[CH]O, 3.558
- C-O: methyl radical ([CH3]) + CS(=O)CC(O)C(O)C[O], 3.655
- C-C: [CH2]OC + CS(=O)CC(O)[CH]O, 3.675
- C-O: methoxy radical (C[O]) + [CH2]C(O)C(O)CS(C)=O, 3.762
- C-C: COCC(O)[CH]O + [CH2]S(C)=O, 3.887
- C-H: COCC(O)[C](O)CS(C)=O + hydrogen atom ([H]), 3.954
- C-H: COC[C](O)C(O)CS(C)=O + hydrogen atom ([H]), 4.099
- C-O: COCC(O)[CH]CS(C)=O + hydroxyl radical ([OH]), 4.109
- C-H: [CH2]OCC(O)C(O)CS(C)=O + hydrogen atom ([H]), 4.201
- C-H: CO[CH]C(O)C(O)CS(C)=O + hydrogen atom ([H]), 4.222
- C-H: COCC(O)C(O)[CH]S(C)=O + hydrogen atom ([H]), 4.315
- C-O: COC[CH]C(O)CS(C)=O + hydroxyl radical ([OH]), 4.328
- C-H: [CH2]S(=O)CC(O)C(O)COC + hydrogen atom ([H]), 4.385
- O-H: COCC(O)C([O])CS(C)=O + hydrogen atom ([H]), 4.652
- O-H: COCC([O])C(O)CS(C)=O + hydrogen atom ([H]), 4.736